## Computed bond lengths and angles (gas phase, atoms numbered as in the SMILES, hydrogens last)

### C/N=C(\Cl)CN

| bond | length (Å) |
| --- | --- |
| C1-N2 | 1.451 |
| N2=C3 | 1.249 |
| C3-Cl4 | 1.778 |
| C3-C5 | 1.510 |
| C5-N6 | 1.444 |
| C1-H7 | 1.085 |
| C1-H8 | 1.090 |
| C1-H9 | 1.090 |
| C5-H10 | 1.091 |
| C5-H11 | 1.091 |
| N6-H12 | 1.012 |
| N6-H13 | 1.012 |

| angle | value (degrees) |
| --- | --- |
| C1-N2-C3 | 121.0 |
| N2-C3-Cl4 | 123.4 |
| N2-C3-C5 | 124.7 |
| Cl4-C3-C5 | 111.9 |
| C3-C5-N6 | 115.5 |

### C/N=C(/Cl)COC(C)=O

| bond | length (Å) |
| --- | --- |
| C1-N2 | 1.459 |
| N2=C3 | 1.252 |
| C3-Cl4 | 1.751 |
| C3-C5 | 1.509 |
| C5-O6 | 1.426 |
| O6-C7 | 1.352 |
| C7-C8 | 1.496 |
| C7=O9 | 1.204 |
| C1-H10 | 1.090 |
| C1-H11 | 1.090 |
| C1-H12 | 1.085 |
| C5-H13 | 1.086 |
| C5-H14 | 1.087 |
| C8-H15 | 1.084 |
| C8-H16 | 1.088 |
| C8-H17 | 1.088 |

| angle | value (degrees) |
| --- | --- |
| C1-N2-C3 | 119.3 |
| N2-C3-Cl4 | 118.1 |
| N2-C3-C5 | 129.6 |
| Cl4-C3-C5 | 112.2 |
| C3-C5-O6 | 112.3 |
| C5-O6-C7 | 114.4 |
| O6-C7-C8 | 110.9 |
| O6-C7-O9 | 122.9 |
| C8-C7-O9 | 126.2 |